## Bond dissociation enthalpies of C=C(C)CC(=O)OOC, calculated (isolated molecules, 298.15 K, some bonds left out, from a machine-learned potential, ±0.5 kcal/mol)

bond,radicals formed,bond dissociation enthalpy (kcal/mol)
O-O,C=C(C)CC([O])=O + methoxy radical (C[O]),36.5
C-O,C=C(C)CC(=O)O[O] + methyl radical ([CH3]),74.4
C-O,C=C(C)C[C]=O + CO[O],77.2
C-H,C=C(C)[CH]C(=O)OOC + hydrogen atom ([H]),84.4
C-H,[CH2]C(=C)CC(=O)OOC + hydrogen atom ([H]),88.9
C-C,C=[C]C + [CH2]C(=O)OOC,94.8
C-C,C=[C]CC(=O)OOC + methyl radical ([CH3]),100.7
C-H,[CH]=C(C)CC(=O)OOC + hydrogen atom ([H]),112.4